Electron affinities of radicals (calculated, isolated molecules, 298.15 K, ±0.5 kcal/mol):

radical                       anion                          electron affinity (kcal/mol)
[CH2]C(=O)OC1OC1c1ccc(Cl)cc1  [CH2-]C(=O)OC1OC1c1ccc(Cl)cc1  53.0
[CH2]C(=O)OC1OC1S(C)(=O)=O    [CH2-]C(=O)OC1OC1S(C)(=O)=O    59.6
CC(=O)OC1O[C]1S(C)(=O)=O      CC(=O)OC1O[C-]1S(C)(=O)=O      59.6
[CH2]S(=O)(=O)C1OC1OC(C)=O    [CH2-]S(=O)(=O)C1OC1OC(C)=O    62.2